Calculated reaction enthalpies from bond strengths (isolated molecules, 298.15 K, bond dissociation enthalpies in kJ/mol, ±3 kJ/mol):

COC(=S)Cc1ccc([N+](=O)[O-])cc1 + C → CC(=S)Cc1ccc([N+](=O)[O-])cc1 + CO
Broken: C-O in COC(=S)Cc1ccc([N+](=O)[O-])cc1 406.2, C-H in C 438.0
Formed: C-C in CC(=S)Cc1ccc([N+](=O)[O-])cc1 361.6, O-H in CO 438.1
ΔH = 844.2 - 799.7 = 44.5 kJ/mol

C=CCNS(=O)(=O)c1cccc(C)c1 + CCl → Cc1cccc(S(C)(=O)=O)c1 + C=CCNCl
Broken: S-N in C=CCNS(=O)(=O)c1cccc(C)c1 312.6, C-Cl in CCl 349.7
Formed: S-C in Cc1cccc(S(C)(=O)=O)c1 299.7, N-Cl in C=CCNCl 251.2
ΔH = 662.3 - 550.9 = 111.4 kJ/mol